Computed tautomeric equilibria (gas phase, 298.15 K, ±0.013 eV)

tautomer A: tautomer B; ΔH (A to B) (eV); ΔG (A to B) (eV)
NC(=O)C=CO: NC(O)=CC=O; 0.219; 0.259
NC(=O)C=CO: N=C(O)C=CO; 0.709; 0.743
NC(=O)C=CO: NC(=O)CC=O; 0.109; 0.101
NC(=O)C=CO: N=C(O)CC=O; 0.670; 0.670
O=[N+]([O-])C=CO: O=CC[N+](=O)[O-]; 0.088; 0.014
O=[N+]([O-])C=CO: [O-][N+](O)=C=CO; 1.963; 1.890
O=[N+]([O-])C=CO: O=CC=[N+]([O-])O; 0.201; 0.210
OC=CB(O)O: O=CCB(O)O; -0.202; -0.236